Computed acidities (isolated molecules, 298.15 K, machine-learned potential, ±0.5 kcal/mol):

COC(=O)c1cc(NC(C)=O)[nH]n1

| ion formed | atom | deprotonation enthalpy (kcal/mol) |
| --- | --- | --- |
| COC(=O)c1cc([N-]C(C)=O)[nH]n1 | N | 332.9 |
| COC(=O)c1cc(NC(C)=O)[n-]n1 | N | 336.3 |
| [CH2-]C(=O)Nc1cc(C(=O)OC)n[nH]1 | C | 354.7 |

COC(=O)c1cc(O)[nH]n1

| ion formed | atom | deprotonation enthalpy (kcal/mol) |
| --- | --- | --- |
| COC(=O)c1cc([O-])[nH]n1 | O | 332.2 |
| COC(=O)c1cc(O)[n-]n1 | N | 337.7 |

COC(=O)c1cc(O)n[nH]1

| ion formed | atom | deprotonation enthalpy (kcal/mol) |
| --- | --- | --- |
| COC(=O)c1cc(O)n[n-]1 | N | 343.4 |
| COC(=O)c1cc([O-])n[nH]1 | O | 348.1 |

COC(=O)c1cc(S(C)(=O)=O)n[nH]1

| ion formed | atom | deprotonation enthalpy (kcal/mol) |
| --- | --- | --- |
| COC(=O)c1cc(S(C)(=O)=O)n[n-]1 | N | 327.7 |
| [CH2-]S(=O)(=O)c1cc(C(=O)OC)[nH]n1 | C | 362.3 |